Vibrations, calculated (gas phase, harmonic):

CS(=O)(=O)c1cnnnc1O, C4H5N3O3S

Vibrational wavenumbers, cm⁻¹: 46, 104, 163, 195, 228, 284, 298, 319, 385, 402, 502, 519, 560, 596, 608, 726, 740, 784, 814, 921, 959, 977, 980, 987, 1084, 1147, 1174, 1254, 1326, 1358, 1365, 1393, 1456, 1460, 1472, 1585, 1602, 3058, 3164, 3176, 3200, 3565
Zero-point energy: 67.1 kcal/mol
Entropy at 298.15 K (vibrations below 60 cm^-1 counted as 60): 404.7 J/(mol K)
Rotational constants (GHz): 1.849, 0.826, 0.656

CS(=O)(=O)c1cnns1, C3H4N2O2S2

Vibrational wavenumbers, cm⁻¹: 39, 116, 138, 214, 282, 304, 316, 395, 474, 538, 566, 600, 641, 749, 787, 889, 898, 975, 980, 1093, 1117, 1193, 1266, 1299, 1357, 1398, 1458, 1461, 1486, 3061, 3167, 3180, 3254
Zero-point energy: 51.0 kcal/mol
Entropy at 298.15 K (vibrations below 60 cm^-1 counted as 60): 386.2 J/(mol K)
Rotational constants (GHz): 2.603, 0.922, 0.804

CS(=O)(=O)c1cnoc1, C4H5NO3S

Vibrational wavenumbers, cm⁻¹: 54, 118, 147, 219, 302, 321, 348, 429, 506, 568, 612, 650, 784, 866, 887, 906, 925, 970, 978, 1008, 1151, 1162, 1196, 1272, 1357, 1367, 1393, 1460, 1461, 1482, 1610, 3061, 3166, 3179, 3261, 3283
Zero-point energy: 60.7 kcal/mol
Entropy at 298.15 K (vibrations below 60 cm^-1 counted as 60): 377.8 J/(mol K)
Rotational constants (GHz): 3.149, 1.023, 0.933

CS(=O)(=O)c1cnsc1, C4H5NO2S2

Vibrational wavenumbers, cm⁻¹: 47, 110, 151, 219, 280, 316, 321, 420, 478, 520, 552, 633, 678, 776, 794, 833, 869, 917, 940, 977, 986, 1107, 1185, 1238, 1344, 1355, 1384, 1411, 1460, 1462, 1530, 3060, 3166, 3177, 3218, 3250
Zero-point energy: 58.8 kcal/mol
Entropy at 298.15 K (vibrations below 60 cm^-1 counted as 60): 386.4 J/(mol K)
Rotational constants (GHz): 2.893, 0.793, 0.724